**Enthalpies of homolysis, calculated (isolated molecules, 298.15 K, ±0.02 eV)**

CC(=O)NCC(O)CNC(C)=O:

bond,radicals formed,enthalpy of homolysis (eV)
C-C,[CH2]NC(C)=O + CC(=O)NC[CH]O,3.576
C-C,methyl radical ([CH3]) + CC(=O)NCC(O)CN[C]=O,3.863
C-H,CC(=O)NC[C](O)CNC(C)=O + hydrogen atom ([H]),3.944
C-H,CC(=O)N[CH]C(O)CNC(C)=O + hydrogen atom ([H]),4.110
C-H,[CH2]C(=O)NCC(O)CNC(C)=O + hydrogen atom ([H]),4.267
C-N,acetyl radical (C[C]=O) + CC(=O)NCC(O)C[NH],4.277
C-O,CC(=O)NC[CH]CNC(C)=O + hydroxyl radical ([OH]),4.301
C-N,CC([NH])=O + [CH2]C(O)CNC(C)=O,4.378
O-H,CC(=O)NCC([O])CNC(C)=O + hydrogen atom ([H]),4.612
N-H,CC(=O)[N]CC(O)CNC(C)=O + hydrogen atom ([H]),4.760

C#Cc1ccnc(C#N)n1:

bond,radicals formed,enthalpy of homolysis (eV)
C-H,C#Cc1c[c]nc(C#N)n1 + hydrogen atom ([H]),4.701
C-H,C#Cc1[c]cnc(C#N)n1 + hydrogen atom ([H]),5.024
C-C,C#Cc1ccn[c]n1 + [C]#N,5.397
C-C,[C]#C + N#Cc1n[c]ccn1,5.760
C-H,[C]#Cc1ccnc(C#N)n1 + hydrogen atom ([H]),5.825